Computed positions (pm), displacements from the relaxed shape (pm), forces (nN, ±0.014) and work on the way back, half of force times distance (zJ), distorted molecules. Atoms in the order of the SMILES, hydrogens last

COC(=O)CSCC(F)(F)F

C1: at (-269.4, -166.7, 114.4); moved by (8.5, -6.8, -5.4); force (-6.809, 5.329, 11.391); work (78)
O2: at (-139.1, -129.5, 142.7); moved by (2.6, -2.8, -7.7); force (-0.604, 0.823, 0.882); work (5)
C3: at (-108.1, -10.8, 74.9); moved by (-15.6, 13.2, -5.0); force (18.130, -13.031, 17.926); work (272)
O4: at (-154.7, 36.8, -9.0); moved by (1.2, -1.0, -7.5); force (-12.926, 10.955, -17.645); work (-53)
C5: at (49.6, 1.8, 115.2); moved by (-3.2, 4.1, -0.5); force (-1.080, 1.265, -2.678); work (-5)
S6: at (121.2, 172.8, 83.0); moved by (1.1, 15.4, 14.6); force (-0.423, -3.107, -4.492); work (57)
C7: at (120.7, 163.2, -118.2); moved by (8.0, 13.5, -7.1); force (-7.907, -29.523, 8.880); work (262)
C8: at (221.9, 63.3, -190.2); moved by (-1.9, -7.4, -15.0); force (2.961, 3.771, 13.709); work (120)
F9: at (222.1, -69.0, -133.9); moved by (-0.7, -11.1, 3.5); force (-0.068, 4.747, -3.706); work (33)
F10: at (202.5, 77.2, -310.5); moved by (-8.0, 4.9, -1.9); force (0.414, -2.046, -6.727); work (0)
F11: at (357.2, 120.2, -152.2); moved by (12.7, 0.6, -5.4); force (-4.488, -3.006, -2.327); work (23)
H12: at (-280.8, -185.4, 22.5); moved by (6.1, 3.1, 7.1); force (-1.279, -2.359, -11.477); work (48)
H13: at (-330.2, -244.4, 171.5); moved by (-27.6, -1.4, -13.2); force (3.401, 0.880, -0.049); work (47)
H14: at (-342.3, -69.5, 137.9); moved by (0.1, 5.4, -1.5); force (2.655, -3.522, -1.211); work (8)
H15: at (105.3, -85.4, 61.3); moved by (-5.8, -1.6, -11.7); force (-1.512, 2.866, 1.973); work (9)
H16: at (53.5, 0.4, 220.9); moved by (-10.3, 8.8, -2.8); force (0.520, -1.089, 1.667); work (10)
H17: at (-0.6, 107.5, -142.8); moved by (-17.4, -2.2, 0.2); force (6.122, 3.618, 0.883); work (57)
H18: at (131.1, 246.2, -138.1); moved by (10.1, -6.2, 8.4); force (2.891, 23.426, -7.002); work (87)

Sum of the work: 1060 zJ. Energy above the relaxed shape: 1044 zJ

CC#CC(=O)CC(=O)OC

C1: at (350.8, 159.4, -213.8); moved by (5.1, -6.2, 7.7); force (-10.234, 11.096, -0.232); work (61)
C2: at (250.6, 108.6, -120.9); moved by (4.0, 0.7, 10.7); force (0.793, -0.152, -1.873); work (8)
C3: at (160.2, 68.6, -51.1); moved by (-6.4, 10.4, 4.8); force (6.513, 1.850, -3.304); work (19)
C4: at (79.9, 6.0, 32.4); moved by (12.3, 5.4, -0.5); force (-10.183, -8.640, 11.328); work (89)
O5: at (96.6, -85.6, 128.5); moved by (0.5, -4.6, 11.0); force (0.695, 6.535, -7.329); work (55)
C6: at (-74.2, 55.3, 16.1); moved by (-0.2, 4.6, 4.5); force (1.152, -13.164, -3.532); work (38)
C7: at (-169.0, -20.8, 111.5); moved by (0.0, -3.8, 4.8); force (3.054, 3.681, -2.431); work (13)
O8: at (-193.6, 30.0, 219.0); moved by (13.2, 0.2, 8.3); force (-1.066, -3.083, -1.425); work (13)
O9: at (-208.5, -139.4, 51.4); moved by (-3.7, -2.0, -9.1); force (1.507, 4.182, 3.628); work (23)
C10: at (-280.7, -209.4, 149.4); moved by (5.9, 3.6, -1.2); force (-2.817, -0.411, -4.081); work (7)
H11: at (295.5, 205.1, -321.7); moved by (-3.5, 5.4, -8.1); force (1.386, -1.852, 4.937); work (27)
H12: at (387.5, 256.0, -171.5); moved by (-6.6, 5.4, 2.4); force (0.685, -1.678, -0.544); work (7)
H13: at (411.9, 101.9, -259.2); moved by (-10.0, 9.8, -13.2); force (7.442, -6.923, -3.072); work (51)
H14: at (-104.5, 36.7, -92.5); moved by (-2.5, 4.8, -0.5); force (0.724, -0.464, 1.975); work (3)
H15: at (-66.6, 149.9, 16.1); moved by (9.2, -8.2, -12.9); force (-0.316, 11.353, 1.875); work (60)
H16: at (-297.8, -300.5, 104.1); moved by (8.8, 6.1, 4.2); force (-0.431, -3.492, -0.838); work (14)
H17: at (-240.5, -218.2, 241.0); moved by (-7.5, 12.0, -2.6); force (3.482, -0.310, 4.672); work (21)
H18: at (-374.8, -166.0, 163.4); moved by (4.1, -6.1, -8.2); force (-2.384, 1.471, 0.246); work (10)

Sum of the work: 521 zJ. Energy above the relaxed shape: 552 zJ

CP(C)(=O)[C@@H]1C[C@H](Br)CO1

C1: at (-27.2, 209.1, 42.7); moved by (0.0, 0.0, 0.0); force (-0.003, -0.013, 0.008); work (0)
P2: at (-124.9, 62.3, 76.6); moved by (0.0, 0.0, 0.0); force (-0.029, -0.080, -0.165); work (0)
C3: at (-262.3, 69.4, -39.0); moved by (0.0, 0.0, 0.0); force (-0.034, 0.038, -0.003); work (0)
O4: at (-162.5, 42.9, 218.0); moved by (0.0, 0.0, 0.0); force (-0.006, 0.001, 0.060); work (0)
C5: at (-24.5, -77.3, 15.3); moved by (0.0, 0.0, 0.0); force (-1.318, 0.152, 0.277); work (0)
C6: at (105.5, -100.9, 95.4); moved by (0.0, 0.0, 0.0); force (-2.770, 1.580, 1.028); work (0)
C7: at (198.6, -93.1, -16.5); moved by (-14.7, 15.5, -3.4); force (11.591, -8.282, 2.353); work (153)
Br8: at (315.6, 57.5, -24.7); moved by (0.0, 0.0, 0.0); force (-0.219, 1.260, -0.204); work (0)
C9: at (132.7, -129.3, -140.0); moved by (0.0, 0.0, 0.0); force (-1.977, 0.936, -1.726); work (0)
O10: at (14.3, -54.1, -120.1); moved by (0.0, 0.0, 0.0); force (-2.112, 0.399, -0.823); work (0)
H11: at (-87.2, 296.3, 68.4); moved by (0.0, 0.0, 0.0); force (0.009, 0.001, -0.006); work (0)
H12: at (62.3, 208.7, 104.5); moved by (0.0, 0.0, 0.0); force (0.002, 0.011, 0.006); work (0)
H13: at (1.6, 213.0, -62.2); moved by (0.0, 0.0, 0.0); force (-0.001, 0.007, 0.001); work (0)
H14: at (-225.8, 72.2, -141.6); moved by (0.0, 0.0, 0.0); force (0.007, -0.002, 0.027); work (0)
H15: at (-322.0, 158.1, -18.5); moved by (0.0, 0.0, 0.0); force (-0.011, -0.002, 0.002); work (0)
H16: at (-324.6, -18.8, -24.7); moved by (0.0, 0.0, 0.0); force (0.007, 0.007, -0.003); work (0)
H17: at (-87.8, -166.7, 20.6); moved by (0.0, 0.0, 0.0); force (-0.034, 0.022, -0.004); work (0)
H18: at (100.2, -195.0, 149.8); moved by (0.0, 0.0, 0.0); force (0.502, -0.051, -0.466); work (0)
H19: at (125.6, -22.4, 167.8); moved by (0.0, 0.0, 0.0); force (-0.242, 0.008, 0.208); work (0)
H20: at (287.5, -185.7, 4.4); moved by (0.0, 0.0, 0.0); force (-3.694, 3.969, -0.926); work (0)
H21: at (108.6, -236.0, -149.3); moved by (0.0, 0.0, 0.0); force (0.289, 0.069, 0.365); work (0)
H22: at (181.5, -94.5, -230.4); moved by (0.0, 0.0, 0.0); force (0.040, -0.029, -0.008); work (0)

Sum of the work: 153 zJ. Energy above the relaxed shape: 174 zJ

C/N=C(/CS(C)(=O)=O)C(C)=O

C1: at (52.1, 196.0, -198.7); moved by (1.5, 0.6, 1.2); force (-2.203, 0.890, -2.310); work (3)
N2: at (24.0, 163.5, -65.2); moved by (-0.8, -0.2, -4.8); force (0.079, -0.124, 3.528); work (8)
C3: at (-31.9, 57.2, -25.7); moved by (1.1, 1.4, -0.2); force (-0.575, -2.022, -2.335); work (1)
C4: at (-54.3, 33.5, 120.4); moved by (0.3, -2.1, -1.8); force (1.593, 1.781, 0.573); work (2)
S5: at (48.0, -93.3, 190.2); moved by (-0.8, 0.4, 1.5); force (1.988, -1.024, -5.420); work (5)
C6: at (213.7, -42.4, 152.8); moved by (1.2, -3.6, -0.6); force (-0.224, 2.248, 2.661); work (5)
O7: at (32.0, -97.4, 328.6); moved by (1.6, -2.0, -2.0); force (-0.849, 0.112, 4.100); work (5)
O8: at (25.6, -210.1, 109.4); moved by (1.9, 2.1, -1.9); force (-0.491, -0.252, 0.340); work (1)
C9: at (-78.9, -54.8, -125.1); moved by (0.5, -1.3, -4.5); force (-1.406, 1.516, 3.942); work (10)
C10: at (-211.0, -118.1, -90.2); moved by (0.2, 1.5, 1.6); force (-0.613, -0.682, -3.112); work (3)
O11: at (-12.8, -85.2, -218.6); moved by (-2.0, -2.5, -2.7); force (1.479, -0.579, -2.205); work (-2)
H12: at (151.6, 167.6, -222.3); moved by (-1.2, 1.6, 1.1); force (1.593, -0.104, -0.238); work (1)
H13: at (40.5, 305.5, -206.0); moved by (-2.8, 2.1, 4.8); force (0.337, -0.819, -0.490); work (3)
H14: at (-12.6, 144.1, -272.4); moved by (2.8, -1.8, -1.7); force (0.428, 0.663, 0.446); work (0)
H15: at (-28.0, 126.2, 170.9); moved by (4.1, -1.2, -4.8); force (-0.121, 0.102, 0.289); work (1)
H16: at (-152.6, 5.0, 149.9); moved by (3.0, 2.9, 3.5); force (-1.399, -0.419, -0.036); work (3)
H17: at (229.4, 56.3, 204.1); moved by (0.0, -0.8, 2.5); force (0.014, -1.466, -0.759); work (0)
H18: at (228.8, -31.4, 48.4); moved by (2.9, 0.8, 2.6); force (-0.010, -0.053, -1.464); work (2)
H19: at (280.7, -116.7, 195.3); moved by (2.6, -1.8, 0.0); force (-0.207, -0.108, 0.008); work (0)
H20: at (-287.9, -45.9, -65.5); moved by (-0.9, -0.3, 0.3); force (-0.054, 0.461, 0.035); work (0)
H21: at (-242.9, -177.0, -179.8); moved by (-0.6, -0.6, -0.8); force (0.256, 0.743, 1.314); work (1)
H22: at (-200.2, -184.8, -8.1); moved by (-1.2, 2.4, -0.8); force (0.387, -0.862, 1.131); work (2)

Sum of the work: 55 zJ. Energy above the relaxed shape: 55 zJ